A distorted molecule, computed positions (Å) and forces (eV/Å, ±0.009). Atoms in the order of the SMILES, hydrogens last

# C#CCC/C(O)=C\c1ccc(Cl)cc1

Energy above the relaxed shape: 0.17 eV

atom	x (Å)	y (Å)	z (Å)	Fx (eV/Å)	Fy (eV/Å)	Fz (eV/Å)
C1	3.96	1.97	-1.26	0.08	0.00	-0.01
C2	2.76	2.02	-1.24	-0.09	0.01	0.00
C3	1.30	2.07	-1.17	0.02	-0.01	0.02
C4	0.79	1.66	0.22	-0.02	0.03	-0.01
C5	-0.70	1.72	0.29	-0.02	-0.03	0.00
O6	-1.13	3.01	0.27	-0.03	0.00	0.00
C7	-1.56	0.69	0.39	0.02	0.04	0.00
C8	-1.22	-0.74	0.40	0.03	0.09	-0.06
C9	-1.94	-1.60	1.24	0.01	-0.03	-0.01
C10	-1.68	-2.96	1.29	0.00	0.03	-0.01
C11	-0.68	-3.48	0.48	-0.01	0.01	0.00
Cl12	-0.33	-5.18	0.54	0.00	0.00	-0.01
C13	0.04	-2.67	-0.38	0.07	0.05	-0.07
C14	-0.24	-1.31	-0.42	1.29	1.45	-1.68
H15	5.02	1.92	-1.29	0.00	0.00	0.00
H16	0.88	1.41	-1.93	0.00	0.01	0.00
H17	0.96	3.08	-1.40	0.00	0.01	0.00
H18	1.14	0.67	0.48	0.01	-0.01	0.00
H19	1.18	2.36	0.96	0.01	0.00	0.00
H20	-2.09	3.03	0.29	0.03	0.00	0.00
H21	-2.61	0.92	0.52	-0.01	0.00	0.00
H22	-2.72	-1.19	1.88	0.01	0.00	-0.01
H23	-2.23	-3.61	1.95	-0.01	-0.01	0.02
H24	0.80	-3.09	-1.02	0.00	0.00	0.00
H25	0.35	-0.63	-1.19	-1.40	-1.63	1.81